## Geometry (computed, isolated molecules, Å, at the energy minimum)

31
C10H11BN4O3S2
H -2.99 -3.43 0.48
H 2.10 -2.31 0.80
C -2.25 0.28 0.41
B 0.83 2.00 -0.58
H 1.61 -2.72 -1.62
H 1.11 -0.84 0.74
C -0.34 1.13 -2.46
C -3.49 -0.11 0.87
C -1.59 -1.87 0.02
H -1.12 1.84 -2.17
N 2.08 2.84 1.28
C 2.95 0.93 0.53
C -3.78 -1.48 0.90
C 0.98 -2.04 -1.03
C 3.68 1.43 1.58
C -2.82 -2.37 0.47
O -0.41 0.37 -3.37
N 3.12 2.60 2.00
H -4.73 -1.83 1.25
O 0.77 1.18 -1.67
N 1.95 1.85 0.35
H -1.99 1.33 0.37
H 0.18 3.48 0.43
S -0.41 -3.06 -0.53
O -0.08 2.97 -0.35
C 1.75 -1.50 0.16
H 0.63 -1.25 -1.69
H -4.21 0.63 1.19
H 4.56 1.02 2.04
S 3.20 -0.53 -0.38
N -1.30 -0.57 -0.01
SMILES: O=COB(O)n1nncc1SCCSc1ccccn1